# Conformers (computed, isolated molecules, atoms numbered as in the SMILES, hydrogens last, machine-learned potential, ±0.4 kJ/mol)

## OCC/C=C\C=C/S

{"conformer": "1", "shape": "H9-O1-C2-C3 -55°; O1-C2-C3-C4 64°; C2-C3-C4-C5 -98°; C4-C5-C6-C7 -177°; C6-C7-S8-H18 -176°", "energy_above_the_lowest_kj_per_mol": 0.0}
{"conformer": "2", "shape": "H9-O1-C2-C3 -56°; O1-C2-C3-C4 64°; C2-C3-C4-C5 -97°; C4-C5-C6-C7 -175°; C6-C7-S8-H18 8°", "energy_above_the_lowest_kj_per_mol": 2.9}
{"conformer": "3", "shape": "H9-O1-C2-C3 -66°; O1-C2-C3-C4 59°; C2-C3-C4-C5 84°; C4-C5-C6-C7 -177°; C6-C7-S8-H18 -178°", "energy_above_the_lowest_kj_per_mol": 6.5}
{"conformer": "4", "shape": "H9-O1-C2-C3 175°; O1-C2-C3-C4 -63°; C2-C3-C4-C5 -119°; C4-C5-C6-C7 179°; C6-C7-S8-H18 -179°", "energy_above_the_lowest_kj_per_mol": 7.6}

## OCC/C=C\C=C\S

{"conformer": "1", "shape": "H9-O1-C2-C3 -55°; O1-C2-C3-C4 64°; C2-C3-C4-C5 -97°; C4-C5-C6-C7 -178°; C6-C7-S8-H18 2°", "energy_above_the_lowest_kj_per_mol": 0.0}
{"conformer": "2", "shape": "H9-O1-C2-C3 -55°; O1-C2-C3-C4 64°; C2-C3-C4-C5 -97°; C4-C5-C6-C7 -179°; C6-C7-S8-H18 -177°", "energy_above_the_lowest_kj_per_mol": 1.9}
{"conformer": "3", "shape": "H9-O1-C2-C3 65°; O1-C2-C3-C4 -59°; C2-C3-C4-C5 -85°; C4-C5-C6-C7 179°; C6-C7-S8-H18 -1°", "energy_above_the_lowest_kj_per_mol": 6.8}
{"conformer": "4", "shape": "H9-O1-C2-C3 -179°; O1-C2-C3-C4 -177°; C2-C3-C4-C5 -106°; C4-C5-C6-C7 -179°; C6-C7-S8-H18 0°", "energy_above_the_lowest_kj_per_mol": 7.2}
{"conformer": "5", "shape": "H9-O1-C2-C3 -66°; O1-C2-C3-C4 60°; C2-C3-C4-C5 87°; C4-C5-C6-C7 179°; C6-C7-S8-H18 -166°", "energy_above_the_lowest_kj_per_mol": 7.8}